# Geometry (computed, gas phase, Å, at the energy minimum)

14
C5H7FO
H 1.035 -1.419 1.013
H 0.931 1.587 1.781
F -0.370 -0.133 -3.029
C 0.930 0.795 1.049
H 0.288 -0.737 2.532
C -0.403 0.227 0.654
H 1.693 0.875 0.290
H -1.269 0.620 1.169
C 0.546 -0.586 1.496
H 0.665 1.136 -1.792
C -0.058 0.342 -1.795
C -0.663 -0.186 -0.733
O -1.597 -1.171 -0.849
H -1.729 -1.350 -1.785

Structure: O/C(=C\F)C1CC1

25
C9H13NO2
H -1.169 -1.047 -1.839
H 1.952 -0.104 0.024
H 3.678 2.262 -1.706
H 1.026 0.061 -2.244
H 0.133 -0.896 1.698
H 0.076 -1.684 -0.775
C -0.460 -0.030 1.388
H -0.180 1.218 -1.693
H -2.928 -1.287 1.455
C 2.203 1.885 -0.625
O 3.174 1.474 -1.469
H -1.994 0.417 -0.034
C 1.307 0.748 -0.212
O 2.086 3.035 -0.289
C 0.412 0.348 -1.392
H -2.968 -1.819 -0.222
C -1.357 -0.436 0.224
H -0.116 2.010 0.768
C -1.581 -2.797 0.979
C 0.467 1.117 1.003
C -0.518 -0.793 -0.999
C -2.304 -1.578 0.609
H 1.115 1.380 1.839
N -0.983 -3.744 1.267
H -1.072 0.259 2.246

Structure: N#CC[C@H]1CC[C@H](C(=O)O)CC1